Conformers, calculated (isolated molecules, atoms numbered as in the SMILES, hydrogens last, machine-learned potential, ±0.4 kJ/mol)

O=C(CCO)NCC1CC1:

{"conformer": "1", "shape": "O1-C2-C3-C4 -15°; C2-C3-C4-O5 64°; C3-C4-O5-H15 -61°; O1-C2-N6-C7 -9°; C2-N6-C7-C8 -81°; hydrogen bond O5-H···O1 2.04 Å", "energy_above_the_lowest_kj_per_mol": 0.0}
{"conformer": "2", "shape": "O1-C2-C3-C4 25°; C2-C3-C4-O5 -65°; C3-C4-O5-H15 56°; O1-C2-N6-C7 -4°; C2-N6-C7-C8 -82°; hydrogen bond O5-H···O1 1.99 Å", "energy_above_the_lowest_kj_per_mol": 0.1}
{"conformer": "3", "shape": "O1-C2-C3-C4 -11°; C2-C3-C4-O5 63°; C3-C4-O5-H15 -62°; O1-C2-N6-C7 -6°; C2-N6-C7-C8 168°; hydrogen bond O5-H···O1 2.04 Å", "energy_above_the_lowest_kj_per_mol": 0.2}
{"conformer": "4", "shape": "O1-C2-C3-C4 -22°; C2-C3-C4-O5 65°; C3-C4-O5-H15 -58°; O1-C2-N6-C7 -3°; C2-N6-C7-C8 99°; hydrogen bond O5-H···O1 2.01 Å", "energy_above_the_lowest_kj_per_mol": 2.8}
{"conformer": "5", "shape": "O1-C2-C3-C4 4°; C2-C3-C4-O5 -61°; C3-C4-O5-H15 64°; O1-C2-N6-C7 172°; C2-N6-C7-C8 172°; hydrogen bond O5-H···O1 2.06 Å", "energy_above_the_lowest_kj_per_mol": 8.7}

O=C(CCO)NCC1CCC1:

{"conformer": "1", "shape": "O1-C2-C3-C4 13°; C2-C3-C4-O5 -64°; C3-C4-O5-H16 61°; O1-C2-N6-C7 -1°; C2-N6-C7-C8 -100°; hydrogen bond O5-H···O1 2.04 Å", "energy_above_the_lowest_kj_per_mol": 0.0}
{"conformer": "2", "shape": "O1-C2-C3-C4 -12°; C2-C3-C4-O5 63°; C3-C4-O5-H16 -62°; O1-C2-N6-C7 -2°; C2-N6-C7-C8 -96°; hydrogen bond O5-H···O1 2.04 Å", "energy_above_the_lowest_kj_per_mol": 0.0}
{"conformer": "3", "shape": "O1-C2-C3-C4 14°; C2-C3-C4-O5 -64°; C3-C4-O5-H16 61°; O1-C2-N6-C7 4°; C2-N6-C7-C8 -167°; hydrogen bond O5-H···O1 2.03 Å", "energy_above_the_lowest_kj_per_mol": 2.8}
{"conformer": "4", "shape": "O1-C2-C3-C4 -8°; C2-C3-C4-O5 63°; C3-C4-O5-H16 -63°; O1-C2-N6-C7 -1°; C2-N6-C7-C8 104°; hydrogen bond O5-H···O1 2.07 Å", "energy_above_the_lowest_kj_per_mol": 4.2}
{"conformer": "5", "shape": "O1-C2-C3-C4 142°; C2-C3-C4-O5 71°; C3-C4-O5-H16 179°; O1-C2-N6-C7 1°; C2-N6-C7-C8 96°; hydrogen bond N6-H···O5 2.02 Å", "energy_above_the_lowest_kj_per_mol": 7.7}

O=C(CCO)NC[C@@H]1CO1:

{"conformer": "1", "shape": "O1-C2-C3-C4 -15°; C2-C3-C4-O5 64°; C3-C4-O5-H15 -62°; O1-C2-N6-C7 -7°; C2-N6-C7-C8 -101°; hydrogen bond O5-H···O1 2.05 Å", "energy_above_the_lowest_kj_per_mol": 0.0}
{"conformer": "2", "shape": "O1-C2-C3-C4 15°; C2-C3-C4-O5 -64°; C3-C4-O5-H15 61°; O1-C2-N6-C7 9°; C2-N6-C7-C8 86°; hydrogen bond O5-H···O1 2.05 Å", "energy_above_the_lowest_kj_per_mol": 2.4}
{"conformer": "3", "shape": "O1-C2-C3-C4 -10°; C2-C3-C4-O5 64°; C3-C4-O5-H15 -63°; O1-C2-N6-C7 -2°; C2-N6-C7-C8 86°; hydrogen bond O5-H···O1 2.07 Å", "energy_above_the_lowest_kj_per_mol": 6.3}
{"conformer": "4", "shape": "O1-C2-C3-C4 -9°; C2-C3-C4-O5 63°; C3-C4-O5-H15 -64°; O1-C2-N6-C7 -3°; C2-N6-C7-C8 -80°; hydrogen bond O5-H···O1 2.08 Å", "energy_above_the_lowest_kj_per_mol": 8.4}
{"conformer": "5", "shape": "O1-C2-C3-C4 -124°; C2-C3-C4-O5 -73°; C3-C4-O5-H15 167°; O1-C2-N6-C7 8°; C2-N6-C7-C8 85°; hydrogen bond N6-H···O5 2.06 Å", "energy_above_the_lowest_kj_per_mol": 8.9}

O=C(CCO)NCCO:

{"conformer": "1", "shape": "O1-C2-C3-C4 23°; C2-C3-C4-O5 -66°; C3-C4-O5-H14 58°; O1-C2-N6-C7 -2°; C2-N6-C7-C8 -116°; hydrogen bond O5-H···O1 2.01 Å", "energy_above_the_lowest_kj_per_mol": 0.0}
{"conformer": "2", "shape": "O1-C2-C3-C4 17°; C2-C3-C4-O5 -64°; C3-C4-O5-H14 60°; O1-C2-N6-C7 2°; C2-N6-C7-C8 145°; hydrogen bond O5-H···O1 2.03 Å", "energy_above_the_lowest_kj_per_mol": 2.2}
{"conformer": "3", "shape": "O1-C2-C3-C4 -148°; C2-C3-C4-O5 -66°; C3-C4-O5-H14 -70°; O1-C2-N6-C7 -4°; C2-N6-C7-C8 68°; hydrogen bond N6-H···O5 2.00 Å; hydrogen bond O9-H···O1 1.86 Å", "energy_above_the_lowest_kj_per_mol": 2.9}
{"conformer": "4", "shape": "O1-C2-C3-C4 66°; C2-C3-C4-O5 66°; C3-C4-O5-H14 -170°; O1-C2-N6-C7 -9°; C2-N6-C7-C8 68°; hydrogen bond O9-H···O1 1.85 Å", "energy_above_the_lowest_kj_per_mol": 5.9}
{"conformer": "5", "shape": "O1-C2-C3-C4 140°; C2-C3-C4-O5 71°; C3-C4-O5-H14 179°; O1-C2-N6-C7 -2°; C2-N6-C7-C8 83°; hydrogen bond N6-H···O5 2.02 Å", "energy_above_the_lowest_kj_per_mol": 8.6}

O=C(CCO)NCCc1ccccc1:

{"conformer": "1", "shape": "O1-C2-C3-C4 13°; C2-C3-C4-O5 -63°; C3-C4-O5-H19 62°; O1-C2-N6-C7 10°; C2-N6-C7-C8 73°; hydrogen bond O5-H···O1 2.04 Å", "energy_above_the_lowest_kj_per_mol": 0.0}
{"conformer": "2", "shape": "O1-C2-C3-C4 -18°; C2-C3-C4-O5 65°; C3-C4-O5-H19 -60°; O1-C2-N6-C7 5°; C2-N6-C7-C8 80°; hydrogen bond O5-H···O1 2.02 Å", "energy_above_the_lowest_kj_per_mol": 0.6}
{"conformer": "3", "shape": "O1-C2-C3-C4 -56°; C2-C3-C4-O5 67°; C3-C4-O5-H19 -45°; O1-C2-N6-C7 12°; C2-N6-C7-C8 105°; hydrogen bond O5-H···O1 1.98 Å", "energy_above_the_lowest_kj_per_mol": 4.3}
{"conformer": "4", "shape": "O1-C2-C3-C4 -18°; C2-C3-C4-O5 65°; C3-C4-O5-H19 -60°; O1-C2-N6-C7 0°; C2-N6-C7-C8 82°; hydrogen bond O5-H···O1 2.03 Å", "energy_above_the_lowest_kj_per_mol": 4.5}

O=C(CCO)NCF:

{"conformer": "1", "shape": "O1-C2-C3-C4 -7°; C2-C3-C4-O5 64°; C3-C4-O5-H13 -65°; O1-C2-N6-C7 8°; C2-N6-C7-F8 90°; hydrogen bond O5-H···O1 2.12 Å", "energy_above_the_lowest_kj_per_mol": 0.0}
{"conformer": "2", "shape": "O1-C2-C3-C4 5°; C2-C3-C4-O5 -64°; C3-C4-O5-H13 66°; O1-C2-N6-C7 -170°; C2-N6-C7-F8 77°; hydrogen bond O5-H···O1 2.12 Å", "energy_above_the_lowest_kj_per_mol": 3.4}
{"conformer": "3", "shape": "O1-C2-C3-C4 -133°; C2-C3-C4-O5 -73°; C3-C4-O5-H13 177°; O1-C2-N6-C7 7°; C2-N6-C7-F8 90°; hydrogen bond N6-H···O5 2.03 Å", "energy_above_the_lowest_kj_per_mol": 3.6}
{"conformer": "4", "shape": "O1-C2-C3-C4 78°; C2-C3-C4-O5 68°; C3-C4-O5-H13 -172°; O1-C2-N6-C7 -178°; C2-N6-C7-F8 -83°", "energy_above_the_lowest_kj_per_mol": 13.8}
{"conformer": "5", "shape": "O1-C2-C3-C4 5°; C2-C3-C4-O5 178°; C3-C4-O5-H13 76°; O1-C2-N6-C7 -167°; C2-N6-C7-F8 76°", "energy_above_the_lowest_kj_per_mol": 19.7}